Bond strengths (calculated, isolated molecules, 298.15 K, some bonds left out, ±0.5 kcal/mol)

**CCCC(N)CC(F)(F)F**

bond: radicals formed | bond dissociation enthalpy (kcal/mol)
C-C: [CH2]CC + N[CH]CC(F)(F)F | 81.3
C-N: CCC[CH]CC(F)(F)F + amino radical ([NH2]) | 85.5
C-C: CCC[CH]N + [CH2]C(F)(F)F | 85.7
C-C: methyl radical ([CH3]) + [CH2]CC(N)CC(F)(F)F | 88.5
C-C: ethyl radical ([CH2]C) + [CH2]C(N)CC(F)(F)F | 88.9
C-H: CCC[C](N)CC(F)(F)F + hydrogen atom ([H]) | 90.6
C-H: C[CH]CC(N)CC(F)(F)F + hydrogen atom ([H]) | 97.8
C-H: CC[CH]C(N)CC(F)(F)F + hydrogen atom ([H]) | 99.2
C-H: [CH2]CCC(N)CC(F)(F)F + hydrogen atom ([H]) | 101.0
C-C: [CH2]C(N)CCC + F[C](F)F | 101.4
N-H: CCCC([NH])CC(F)(F)F + hydrogen atom ([H]) | 101.5
C-H: CCCC(N)[CH]C(F)(F)F + hydrogen atom ([H]) | 101.6
C-F: CCCC(N)C[C](F)F + fluorine atom ([F]) | 127.2

**CCCC(N)CC(N)=O**

C-C: CCC[CH]N + [CH2]C(N)=O | 82.3
C-C: [CH2]CC + N[CH]CC(N)=O | 82.9
C-N: CCC[CH]CC(N)=O + amino radical ([NH2]) | 88.7
C-C: methyl radical ([CH3]) + [CH2]CC(N)CC(N)=O | 89.1
C-C: ethyl radical ([CH2]C) + [CH2]C(N)CC(N)=O | 89.5
C-C: [CH2]C(N)CCC + N[C]=O | 90.4
C-H: CCC[C](N)CC(N)=O + hydrogen atom ([H]) | 91.5
C-H: CCCC(N)[CH]C(N)=O + hydrogen atom ([H]) | 96.4
C-H: C[CH]CC(N)CC(N)=O + hydrogen atom ([H]) | 98.2
C-H: CC[CH]C(N)CC(N)=O + hydrogen atom ([H]) | 99.7
C-N: CCCC(N)C[C]=O + amino radical ([NH2]) | 100.1
N-H: CCCC([NH])CC(N)=O + hydrogen atom ([H]) | 100.6
C-H: [CH2]CCC(N)CC(N)=O + hydrogen atom ([H]) | 101.6
N-H: CCCC(N)CC([NH])=O + hydrogen atom ([H]) | 113.5

**CCCC(N)CC1CC1**

C-C: CCC[CH]N + [CH2]C1CC1 | 80.4
C-C: [CH2]CC + N[CH]CC1CC1 | 82.3
C-N: CCC[CH]CC1CC1 + amino radical ([NH2]) | 86.6
C-C: ethyl radical ([CH2]C) + [CH2]C(N)CC1CC1 | 89.2
C-C: methyl radical ([CH3]) + [CH2]CC(N)CC1CC1 | 89.3
C-H: CCC[C](N)CC1CC1 + hydrogen atom ([H]) | 91.1
C-H: CCCC(N)[CH]C1CC1 + hydrogen atom ([H]) | 97.7
C-H: C[CH]CC(N)CC1CC1 + hydrogen atom ([H]) | 98.1
C-C: [CH2]C(N)CCC + [CH]1CC1 | 99.3
N-H: CCCC([NH])CC1CC1 + hydrogen atom ([H]) | 100.3
C-H: CC[CH]C(N)CC1CC1 + hydrogen atom ([H]) | 100.4
C-H: [CH2]CCC(N)CC1CC1 + hydrogen atom ([H]) | 101.8
C-H: CCCC(N)C[C]1CC1 + hydrogen atom ([H]) | 105.8
C-H: CCCC(N)CC1[CH]C1 + hydrogen atom ([H]) | 108.7

**CCCC(N)CCC**

C-C: [CH2]CC + CCC[CH]N | 82.3
C-N: CCC[CH]CCC + amino radical ([NH2]) | 85.6
C-C: ethyl radical ([CH2]C) + [CH2]C(N)CCC | 88.8
C-C: methyl radical ([CH3]) + [CH2]CC(N)CCC | 89.5
C-H: CCC[C](N)CCC + hydrogen atom ([H]) | 91.4
C-H: C[CH]CC(N)CCC + hydrogen atom ([H]) | 97.9
C-H: CC[CH]C(N)CCC + hydrogen atom ([H]) | 99.2
N-H: CCCC([NH])CCC + hydrogen atom ([H]) | 100.3
C-H: [CH2]CCC(N)CCC + hydrogen atom ([H]) | 101.3

**CCCC(N)CCc1ccccc1**

C-C: [CH2]C(N)CCC + benzyl radical ([CH2]c1ccccc1) | 78.0
C-C: [CH2]CC + N[CH]CCc1ccccc1 | 82.0
C-C: CCC[CH]N + [CH2]Cc1ccccc1 | 83.4
C-N: CCC[CH]CCc1ccccc1 + amino radical ([NH2]) | 86.0
C-H: CCCC(N)C[CH]c1ccccc1 + hydrogen atom ([H]) | 87.7
C-C: ethyl radical ([CH2]C) + [CH2]C(N)CCc1ccccc1 | 88.5
C-C: methyl radical ([CH3]) + [CH2]CC(N)CCc1ccccc1 | 88.7
C-H: CCC[C](N)CCc1ccccc1 + hydrogen atom ([H]) | 91.3
C-H: C[CH]CC(N)CCc1ccccc1 + hydrogen atom ([H]) | 97.9
C-H: CC[CH]C(N)CCc1ccccc1 + hydrogen atom ([H]) | 99.0
C-H: CCCC(N)[CH]Cc1ccccc1 + hydrogen atom ([H]) | 99.8
N-H: CCCC([NH])CCc1ccccc1 + hydrogen atom ([H]) | 99.9
C-H: [CH2]CCC(N)CCc1ccccc1 + hydrogen atom ([H]) | 100.9
C-C: [CH2]CC(N)CCC + phenyl radical ([c]1ccccc1) | 103.2
C-H: CCCC(N)CCc1c[c]ccc1 + hydrogen atom ([H]) | 112.3
C-H: CCCC(N)CCc1cc[c]cc1 + hydrogen atom ([H]) | 112.8
C-H: CCCC(N)CCc1[c]cccc1 + hydrogen atom ([H]) | 112.8

**CCCC(N)CN**

C-C: CCC[CH]N + [CH2]N | 77.0
C-C: [CH2]CC + N[CH]CN | 81.6
C-N: [CH2]C(N)CCC + amino radical ([NH2]) | 87.5
C-N: CCC[CH]CN + amino radical ([NH2]) | 87.6
C-C: ethyl radical ([CH2]C) + [CH2]C(N)CN | 88.8
C-C: methyl radical ([CH3]) + [CH2]CC(N)CN | 89.3
C-H: CCC[C](N)CN + hydrogen atom ([H]) | 90.5
C-H: CCCC(N)[CH]N + hydrogen atom ([H]) | 91.8
C-H: C[CH]CC(N)CN + hydrogen atom ([H]) | 99.3
N-H: CCCC(N)C[NH] + hydrogen atom ([H]) | 100.0
C-H: CC[CH]C(N)CN + hydrogen atom ([H]) | 100.1
N-H: CCCC([NH])CN + hydrogen atom ([H]) | 100.8

**CCCC(N)CN(C)C**

C-C: CCC[CH]N + [CH2]N(C)C | 75.4
C-N: CCCC(N)C[N]C + methyl radical ([CH3]) | 77.9
C-N: [CH2]C(N)CCC + C[N]C | 80.7
C-C: [CH2]CC + CN(C)C[CH]N | 80.8
C-N: CCC[CH]CN(C)C + amino radical ([NH2]) | 86.5
C-C: ethyl radical ([CH2]C) + [CH2]C(N)CN(C)C | 88.5
C-C: methyl radical ([CH3]) + [CH2]CC(N)CN(C)C | 88.7
C-H: CCC[C](N)CN(C)C + hydrogen atom ([H]) | 89.4
C-H: [CH2]N(C)CC(N)CCC + hydrogen atom ([H]) | 92.7
C-H: CCCC(N)[CH]N(C)C + hydrogen atom ([H]) | 93.3
C-H: C[CH]CC(N)CN(C)C + hydrogen atom ([H]) | 98.1
C-H: CC[CH]C(N)CN(C)C + hydrogen atom ([H]) | 99.8
N-H: CCCC([NH])CN(C)C + hydrogen atom ([H]) | 100.5
C-H: [CH2]CCC(N)CN(C)C + hydrogen atom ([H]) | 100.8

**CCCC(N)CNC(C)=O**

C-C: CCC[CH]N + [CH2]NC(C)=O | 78.5
C-C: [CH2]CC + CC(=O)NC[CH]N | 81.6
C-N: CCC[CH]CNC(C)=O + amino radical ([NH2]) | 87.5
C-C: CCCC(N)CN[C]=O + methyl radical ([CH3]) | 87.9
C-C: ethyl radical ([CH2]C) + [CH2]C(N)CNC(C)=O | 88.7
C-C: methyl radical ([CH3]) + [CH2]CC(N)CNC(C)=O | 89.0
C-H: CCC[C](N)CNC(C)=O + hydrogen atom ([H]) | 91.1
C-H: CCCC(N)[CH]NC(C)=O + hydrogen atom ([H]) | 92.7
C-N: CCCC(N)C[NH] + acetyl radical (C[C]=O) | 96.9
C-N: [CH2]C(N)CCC + CC([NH])=O | 97.9
C-H: [CH2]C(=O)NCC(N)CCC + hydrogen atom ([H]) | 98.3
C-H: C[CH]CC(N)CNC(C)=O + hydrogen atom ([H]) | 98.3
C-H: CC[CH]C(N)CNC(C)=O + hydrogen atom ([H]) | 99.2
N-H: CCCC([NH])CNC(C)=O + hydrogen atom ([H]) | 100.4
C-H: [CH2]CCC(N)CNC(C)=O + hydrogen atom ([H]) | 100.7
N-H: CCCC(N)C[N]C(C)=O + hydrogen atom ([H]) | 107.3